**Electron affinities of radicals (computed, gas phase, 298.15 K, machine-learned potential, ±2 kJ/mol)**

radical: anion, electron affinity (kJ/mol)
C=CC(SC#N)B([O])O: C=CC(SC#N)B([O-])O, 356.6
C=C[C](SC#N)C(=O)O: C=C[C-](SC#N)C(=O)O, 270.5
C=CC(SC#N)C([O])=O: C=CC(SC#N)C(=O)[O-], 430.5
C=C[C](SC#N)C(=O)OC: C=C[C-](SC#N)C(=O)OC, 256.7
C=C[C](SC#N)C(C)=O: C=C[C-](SC#N)C(C)=O, 264.8
[CH2]C(=O)C(C=C)SC#N: C=CC(SC#N)C([CH2-])=O, 265.2
C=C[C](SC#N)C(N)=O: C=C[C-](SC#N)C(N)=O, 255.0
C=CC(SC#N)C([NH])=O: C=CC(SC#N)C([NH-])=O, 365.0